Computed conformers (gas phase, atoms numbered as in the SMILES, hydrogens last, ±0.4 kJ/mol)

C/N=C(/CS(C)(=O)=O)c1ccc(C#N)cc1

| conformer | shape | energy above the lowest (kJ/mol) |
| --- | --- | --- |
| 1 | N2-C3-C4-S5 -76°; C3-C4-S5-C6 72°; N2-C3-C9-C10 -59° | 0.0 |
| 2 | N2-C3-C4-S5 -86°; C3-C4-S5-C6 76°; N2-C3-C9-C10 68° | 2.5 |
| 3 | N2-C3-C4-S5 -112°; C3-C4-S5-C6 -87°; N2-C3-C9-C10 70° | 9.2 |
| 4 | N2-C3-C4-S5 117°; C3-C4-S5-C6 -159°; N2-C3-C9-C10 -72° | 11.4 |

C/N=C(\CS(C)(=O)=O)c1ccc(C#N)cc1

| conformer | shape | energy above the lowest (kJ/mol) |
| --- | --- | --- |
| 1 | N2-C3-C4-S5 85°; C3-C4-S5-C6 -175°; N2-C3-C9-C10 -158° | 0.0 |
| 2 | N2-C3-C4-S5 -90°; C3-C4-S5-C6 -64°; N2-C3-C9-C10 -154° | 0.4 |
| 3 | N2-C3-C4-S5 94°; C3-C4-S5-C6 -12°; N2-C3-C9-C10 -166° | 3.1 |
| 4 | N2-C3-C4-S5 -105°; C3-C4-S5-C6 56°; N2-C3-C9-C10 -172° | 4.2 |

CCNC(=O)CCN

| conformer | shape | energy above the lowest (kJ/mol) |
| --- | --- | --- |
| 1 | C1-C2-N3-C4 -81°; C2-N3-C4-O5 -3°; N3-C4-C6-C7 30°; C4-C6-C7-N8 -69°; C6-C7-N8-H19 177°; hydrogen bond N3-H···N8 2.05 Å | 0.0 |
| 2 | C1-C2-N3-C4 -82°; C2-N3-C4-O5 -2°; N3-C4-C6-C7 -38°; C4-C6-C7-N8 70°; C6-C7-N8-H19 -176°; hydrogen bond N3-H···N8 2.04 Å | 0.1 |
| 3 | C1-C2-N3-C4 151°; C2-N3-C4-O5 -1°; N3-C4-C6-C7 -39°; C4-C6-C7-N8 71°; C6-C7-N8-H19 -176°; hydrogen bond N3-H···N8 2.05 Å | 2.7 |
| 4 | C1-C2-N3-C4 -82°; C2-N3-C4-O5 -5°; N3-C4-C6-C7 -172°; C4-C6-C7-N8 65°; C6-C7-N8-H19 -73° | 3.6 |